Calculated reaction enthalpies from bond strengths (isolated molecules, 298.15 K, bond dissociation enthalpies in kcal/mol, ±0.5 kcal/mol)

CCCC(=N)N + methane (C) → butane (CCCC) + N=CN; broken C-C in CCCC(=N)N 89.7, C-H in methane (C) 104.7; formed C-C in butane (CCCC) 89.4, C-H in N=CN 97.9; ΔH 194.4 - 187.3 = 7.1 kcal/mol

CON(Cl)C(=O)O + hydrogen bromide (Br) → O=C(O)Br + CONCl; broken C-N in CON(Cl)C(=O)O 63.0, Br-H in hydrogen bromide (Br) 87.2; formed C-Br in O=C(O)Br 68.8, N-H in CONCl 76.9; ΔH 150.2 - 145.7 = 4.5 kcal/mol

[N-]=[N+]=CCc1ccco1 + hydrogen peroxide (OO) → [N-]=[N+]=CO + furfuryl alcohol (OCc1ccco1); broken C-C in [N-]=[N+]=CCc1ccco1 69.9, O-O in hydrogen peroxide (OO) 50.1; formed C-O in [N-]=[N+]=CO 84.5, C-O in furfuryl alcohol (OCc1ccco1) 77.7; ΔH 120.0 - 162.2 = -42.2 kcal/mol